Computed conformers of CC(=O)NC[C@H]1NC[C@@H](CF)[C@H]1Br (isolated molecules, atoms numbered as in the SMILES, hydrogens last, machine-learned potential, ±0.1 kcal/mol)

conformer,shape,ΔE (kcal/mol)
1,C1-C2-N4-C5 179°; C2-N4-C5-C6 -78°; N4-C5-C6-N7 -171°; C8-C9-C10-F11 -176°,0.00
2,C1-C2-N4-C5 176°; C2-N4-C5-C6 -89°; N4-C5-C6-N7 60°; C8-C9-C10-F11 -176°; hydrogen bond N7-H···O3 2.23 Å,0.53
3,C1-C2-N4-C5 -172°; C2-N4-C5-C6 79°; N4-C5-C6-N7 70°; C8-C9-C10-F11 -176°,0.57
4,C1-C2-N4-C5 179°; C2-N4-C5-C6 -75°; N4-C5-C6-N7 -170°; C8-C9-C10-F11 -65°,0.64
5,C1-C2-N4-C5 175°; C2-N4-C5-C6 159°; N4-C5-C6-N7 60°; C8-C9-C10-F11 -177°,0.91